# Bonds broken and formed (computed, gas phase, 298.15 K, bond dissociation enthalpies in kcal/mol, ±0.6 kcal/mol)

CC(CCC(=O)O)N=[N+]=[N-] + bromine, BrBr → [N-]=[N+]=NC(Br)CCC(=O)O + bromomethane, CBr: ΔH -4.2 kcal/mol
  broken: C-C in CC(CCC(=O)O)N=[N+]=[N-] 83.1, Br-Br in bromine, BrBr 46.0
  formed: C-Br in [N-]=[N+]=NC(Br)CCC(=O)O 63.1, C-Br in bromomethane, CBr 70.2

CC(CCC(=O)O)S(C)(=O)=O + bromine, BrBr → CS(=O)(=O)C(Br)CCC(=O)O + bromomethane, CBr: ΔH -1.8 kcal/mol
  broken: C-C in CC(CCC(=O)O)S(C)(=O)=O 90.3, Br-Br in bromine, BrBr 46.0
  formed: C-Br in CS(=O)(=O)C(Br)CCC(=O)O 67.9, C-Br in bromomethane, CBr 70.2

CC(CCC(C)(C)C)Cc1ccccc1 + bromine, BrBr → CC(CBr)CCC(C)(C)C + bromobenzene, Brc1ccccc1: ΔH -4.7 kcal/mol
  broken: C-C in CC(CCC(C)(C)C)Cc1ccccc1 103.2, Br-Br in bromine, BrBr 46.0
  formed: C-Br in CC(CBr)CCC(C)(C)C 71.8, C-Br in bromobenzene, Brc1ccccc1 82.1